Electron affinities of radicals, computed (gas phase, 298.15 K, ±2 kJ/mol)

radical,anion,electron affinity (kJ/mol)
C[CH]S(=O)(=O)NCCO,C[CH-]S(=O)(=O)NCCO,210
CCS(=O)(=O)[N]CCO,CCS(=O)(=O)[N-]CCO,307
C[N]S(=O)(=O)CC(C)(C)C,C[N-]S(=O)(=O)CC(C)(C)C,278
CNS(=O)(=O)[CH]C(C)(C)C,CNS(=O)(=O)[CH-]C(C)(C)C,191
[C]#CC(C)CC#N,[C-]#CC(C)CC#N,325
C#CC(C)[CH]C#N,C#CC(C)[CH-]C#N,161
CSc1nc(C[NH])co1,CSc1nc(C[NH-])co1,104
COC(=O)[CH]CC(C)NC(C)=O,COC(=O)[CH-]CC(C)NC(C)=O,218
COC(=O)CCC(C)[N]C(C)=O,COC(=O)CCC(C)[N-]C(C)=O,276
[CH2]C(=O)NC(C)CCC(=O)OC,[CH2-]C(=O)NC(C)CCC(=O)OC,165
N#C[C]1CCC(=O)C(c2ccccc2)C1,N#C[C-]1CCC(=O)C(c2ccccc2)C1,175
N#CC1C[CH]C(=O)C(c2ccccc2)C1,N#CC1C[CH-]C(=O)C(c2ccccc2)C1,224
N#CC1CCC(=O)[C](c2ccccc2)C1,N#CC1CCC(=O)[C-](c2ccccc2)C1,237
[CH2]C(=O)OCCCC#N,[CH2-]C(=O)OCCCC#N,214
CC(=O)OCC[CH]C#N,CC(=O)OCC[CH-]C#N,159
C[N]C1CCC2CCCC21C,C[N-]C1CCC2CCCC21C,83